Proton affinities (computed, gas phase, 298.15 K, ±2 kJ/mol)

Cc1ncccc1CO:

{"ion_formed": "Cc1[nH+]cccc1CO", "atom": "N", "proton_affinity_kj_per_mol": 960}
{"ion_formed": "Cc1ncccc1C[OH2+]", "atom": "O", "proton_affinity_kj_per_mol": 783}

Cc1ncccc1F:

{"ion_formed": "Cc1[nH+]cccc1F", "atom": "N", "proton_affinity_kj_per_mol": 923}

Cc1ncccc1N(C)C:

{"ion_formed": "Cc1[nH+]cccc1N(C)C", "atom": "N", "proton_affinity_kj_per_mol": 973}
{"ion_formed": "Cc1ncccc1[NH+](C)C", "atom": "N", "proton_affinity_kj_per_mol": 932}